Calculated geometry (isolated molecules, Å, at the energy minimum):

21
C9H9NO2
C 2.34 2.10 -0.16
H -2.08 -3.41 0.17
H 2.32 2.55 -1.15
C -0.60 0.07 -0.32
C -2.46 -1.36 -0.36
C 0.26 -0.97 0.07
N 2.06 3.15 0.82
H -2.59 0.73 -0.85
O 0.10 1.23 -0.45
H 2.49 -0.83 0.47
O -3.80 -1.53 -0.57
H 2.07 2.75 1.75
C -1.64 -2.43 0.03
H 0.34 -3.07 0.55
C -1.95 -0.08 -0.55
H 3.35 1.72 0.00
C -0.28 -2.24 0.25
C 1.41 0.94 -0.13
H 1.13 3.51 0.67
H -4.02 -2.45 -0.41
C 1.56 -0.36 0.19
SMILES: NCc1cc2ccc(O)cc2o1

34
C13H12FNO6S
C 0.54 2.02 3.00
O -1.51 -0.31 -2.31
H 2.39 1.59 1.17
O 3.27 -1.15 -1.27
C 0.30 -0.66 0.42
C -0.97 -1.15 0.91
H -2.18 1.28 4.42
F 1.57 2.85 3.04
C 0.94 -1.27 -0.81
O 2.06 0.90 0.58
C -0.52 0.33 -2.05
C 0.37 -2.64 -1.17
H -1.42 -1.98 0.40
H -2.57 -1.02 2.31
O -0.51 1.63 -1.79
C -1.81 2.25 -1.82
O 2.63 -2.21 0.51
O -0.38 2.21 3.94
H -1.64 3.30 -1.61
H 0.38 -3.29 -0.30
C 0.88 -0.26 -1.98
H 1.58 0.54 -1.76
C 0.24 0.99 2.17
H -2.26 2.11 -2.79
N 2.42 -1.55 -0.49
H -2.45 1.80 -1.06
H -0.65 -2.52 -1.55
S 1.34 -0.88 -3.62
C -1.36 1.26 3.73
H 0.11 -1.33 -3.93
C -1.62 -0.62 1.98
C -1.02 0.49 2.66
H 0.97 -3.08 -1.96
C 0.89 0.41 1.04
SMILES: COC(=O)[C@H](S)[C@](C)(c1ccc2coc(F)c2c1O)[N+](=O)[O-]

34
C13H12FNO6S
F -1.24 -3.99 -2.37
C 1.04 -4.86 -0.01
N 0.73 1.25 -1.42
H 1.52 -5.72 0.42
O 1.65 0.78 -2.06
O -2.38 2.82 -0.16
H -1.56 0.63 -0.09
C -0.85 1.18 0.51
H -3.77 4.16 -0.76
C 0.58 0.80 0.04
S -1.14 0.64 2.23
C 0.01 -1.49 -0.77
C -0.35 -3.95 -1.40
C -2.82 4.18 -0.24
H 2.65 1.21 0.40
H -2.93 4.60 0.76
C 1.69 1.55 0.76
O -0.56 3.55 0.92
C 1.11 -3.52 0.21
C 0.74 -0.71 0.08
C 1.66 -1.33 1.00
H -0.56 1.71 2.80
O -0.86 -0.93 -1.64
O -0.05 2.10 -1.84
C 1.85 -2.67 1.09
H 2.22 -0.69 1.67
H 2.55 -3.09 1.80
H 1.63 1.38 1.83
H -1.20 -1.59 -2.24
H 1.59 2.62 0.58
C -1.21 2.65 0.44
H -2.09 4.77 -0.79
C 0.19 -2.91 -0.72
O 0.14 -5.12 -1.01
SMILES: COC(=O)[C@H](S)[C@@](C)(c1ccc2coc(F)c2c1O)[N+](=O)[O-]

30
C12H15NO2
H -2.57 0.76 -3.01
C 0.23 -0.71 -1.78
C -0.59 0.03 -2.64
C -1.66 -1.15 -0.36
C -0.30 -1.30 -0.63
H -2.08 -1.62 0.52
C 0.94 -0.81 2.50
C 0.45 0.58 2.07
H 1.28 -0.81 -2.00
C 0.27 -1.93 1.73
C 0.61 -2.12 0.27
H -0.64 0.60 1.96
H 1.64 -1.83 0.08
O -0.55 -2.64 2.27
H -0.61 1.75 -0.24
H -3.52 -0.30 -0.98
C -1.94 0.18 -2.35
H 1.91 3.11 -0.78
C 0.33 2.19 0.08
H 2.02 -0.85 2.34
H 0.48 -3.18 0.05
H 0.07 2.97 0.80
H 0.72 -0.97 3.55
N 1.00 2.78 -1.06
H 1.17 2.06 -1.75
H -0.17 0.48 -3.53
C 1.10 1.11 0.81
O 2.19 0.73 0.44
C -2.47 -0.41 -1.21
H 0.68 1.30 2.86
SMILES: NCC(=O)CCC(=O)Cc1ccccc1

29
C14H10N2O2S
H -2.23 -0.71 1.43
C 0.08 0.93 -3.37
H 2.68 -3.16 1.78
C -1.16 1.13 0.19
H 0.70 -2.77 0.35
H -0.24 2.50 -4.97
C -1.41 -1.12 0.84
C -0.73 2.02 -0.89
H 2.85 -2.05 3.98
N -2.25 -3.25 -0.43
C -0.30 1.77 -2.16
O -1.05 -0.16 -0.18
H 1.44 2.42 -4.40
N -0.17 4.12 -2.20
H -0.92 -0.12 3.29
C 0.40 2.29 -4.12
C 0.78 -2.27 1.30
C -0.01 2.97 -2.82
C -0.14 -0.79 2.97
O -1.57 1.49 1.27
C 0.97 -1.02 3.78
C 1.89 -2.50 2.11
C -0.23 -1.42 1.73
C 1.98 -1.87 3.35
C -1.88 -2.30 0.12
H 0.93 0.28 -3.22
H 1.04 -0.54 4.75
H -0.74 0.36 -3.80
S -0.73 3.74 -0.69
SMILES: N#C[C@H](OC(=O)c1snc2c1CC2)c1ccccc1

38
C11H18FN5O3
N 0.88 2.49 2.90
H -1.62 -0.96 0.19
C 1.14 1.57 1.99
H -2.96 -0.01 -2.34
C -1.88 -0.07 -2.43
N -1.55 0.57 -3.68
H 1.31 -2.34 0.50
H -2.16 0.21 -4.41
C -0.50 -1.68 -1.48
H -0.10 -0.48 -4.62
H 1.73 -1.41 1.92
O 3.38 2.48 2.12
C 2.56 1.56 1.47
C -0.76 -0.63 -0.39
H 0.14 1.14 -4.55
H 2.98 0.55 1.58
C -1.16 0.57 -1.24
H -0.97 -2.77 1.42
C 0.14 0.69 1.53
H -1.81 1.27 -0.72
C 0.90 -1.67 1.26
H -0.28 1.10 -1.60
F -2.44 1.86 3.45
H 2.81 2.98 2.72
H 0.74 -0.78 -2.63
N -0.18 0.34 -4.03
C 0.43 -0.39 0.53
O -1.53 -1.46 -2.41
H 0.25 -3.23 2.59
H 2.53 1.77 0.39
H -0.64 -1.73 2.79
C -1.23 1.75 2.95
H -0.58 -2.71 -1.13
N -1.08 0.80 2.03
N -0.35 2.59 3.42
C -0.18 -2.39 2.06
O 0.77 -1.56 -2.06
H 1.26 -0.06 -0.09
SMILES: CC[C@H](c1nc(F)nnc1CO)[C@H]1C[C@@H](NN)O[C@H]1O